# Calculated conformers of CS(=O)(=O)Cc1ccc(C#N)cc1 (gas phase, atoms numbered as in the SMILES, hydrogens last, ±0.004 eV)

conformer: shape, relative energy (eV)
1: C1-S2-C5-C6 -57°; S2-C5-C6-C7 -69°, 0.000
2: C1-S2-C5-C6 -180°; S2-C5-C6-C7 -89°, 0.035